# Geometry, computed (gas phase, Å, at the energy minimum)

28
C10H15ClO2
H 2.42 -0.23 0.54
C -0.21 -0.52 -1.34
H 2.11 -1.65 -0.46
C 0.02 1.09 0.59
H -0.55 -0.89 2.79
C -1.13 -1.47 -3.26
H -1.86 3.74 -0.69
Cl -0.04 -2.92 1.01
O -1.22 -1.23 -1.86
H 0.88 1.40 0.01
C -1.09 2.07 0.35
H 1.19 -0.89 3.06
H -1.39 -0.56 0.42
C -1.03 3.07 -0.53
C 0.56 -1.22 1.00
H -0.31 1.45 2.73
C 0.40 0.93 2.09
O 0.71 -0.10 -2.00
H -2.00 -2.06 -3.52
H -0.21 -2.00 -3.49
H 1.37 1.38 2.27
C 0.40 -0.58 2.37
H -2.00 1.92 0.92
C -0.36 -0.33 0.14
H 2.59 -1.85 1.24
C 2.01 -1.24 0.55
H -0.13 3.23 -1.13
H -1.13 -0.53 -3.81

Structure: C=C[C@H]1CC[C@@](C)(Cl)[C@@H]1C(=O)OC